Conformers, computed (isolated molecules, atoms numbered as in the SMILES, hydrogens last, from a machine-learned potential, ±0.004 eV):

C[S@@](=O)[C@H]1COC(=O)[C@H]1CO:

conformer	shape	energy above the lowest (eV)
1	C1-S2-C4-C5 179°; C7-C9-C10-O11 62°; C9-C10-O11-H21 84°; hydrogen bond O11-H···O3 1.85 Å	0.000
2	C1-S2-C4-C5 72°; C7-C9-C10-O11 -177°; C9-C10-O11-H21 -82°; hydrogen bond O11-H···O3 1.91 Å	0.003
3	C1-S2-C4-C5 -54°; C7-C9-C10-O11 -64°; C9-C10-O11-H21 57°; hydrogen bond O11-H···O8 2.12 Å	0.035
4	C1-S2-C4-C5 -49°; C7-C9-C10-O11 46°; C9-C10-O11-H21 -73°	0.051
5	C1-S2-C4-C5 76°; C7-C9-C10-O11 60°; C9-C10-O11-H21 90°; hydrogen bond O11-H···O3 1.92 Å	0.088

C#CC/C=C\COC:

conformer	shape	energy above the lowest (eV)
1	C2-C3-C4-C5 116°; C4-C5-C6-O7 -115°; C5-C6-O7-C8 71°	0.000
2	C2-C3-C4-C5 113°; C4-C5-C6-O7 120°; C5-C6-O7-C8 -72°	0.015
3	C2-C3-C4-C5 132°; C4-C5-C6-O7 -136°; C5-C6-O7-C8 -178°	0.023
4	C2-C3-C4-C5 111°; C4-C5-C6-O7 123°; C5-C6-O7-C8 176°	0.023
5	C2-C3-C4-C5 121°; C4-C5-C6-O7 65°; C5-C6-O7-C8 66°	0.035

18
C#CC/C=C\COC conformer 1, 0.000 eV
C -0.415 0.869 3.100
C 0.372 0.575 2.235
C 1.306 0.194 1.174
C 0.894 -1.101 0.525
C 0.520 -1.272 -0.744
C 0.400 -0.218 -1.803
O -0.943 -0.045 -2.221
C -1.732 0.573 -1.225
H -1.102 1.131 3.865
H 1.370 1.001 0.447
H 2.301 0.082 1.610
H 0.895 -1.961 1.185
H 0.226 -2.267 -1.059
H 0.808 0.741 -1.470
H 0.945 -0.524 -2.695
H -1.795 -0.035 -0.320
H -2.726 0.703 -1.644
H -1.323 1.553 -0.957

18
C#CC/C=C\COC conformer 2, 0.015 eV
C 3.094 -1.335 -1.930
C 2.009 -0.862 -1.703
C 0.685 -0.314 -1.406
C -0.079 -1.190 -0.448
C -0.422 -0.888 0.805
C -0.114 0.375 1.550
O -1.289 1.051 1.965
C -1.973 1.640 0.881
H 4.051 -1.747 -2.131
H 0.794 0.697 -1.018
H 0.124 -0.235 -2.340
H -0.351 -2.164 -0.838
H -0.987 -1.621 1.370
H 0.422 0.135 2.467
H 0.515 1.050 0.962
H -2.310 0.891 0.160
H -2.835 2.156 1.291
H -1.334 2.363 0.364

18
C#CC/C=C\COC conformer 3, 0.023 eV
C -1.321 -2.412 3.050
C -1.175 -2.085 1.900
C -1.019 -1.666 0.507
C -1.570 -0.284 0.276
C -0.962 0.717 -0.362
C 0.392 0.695 -0.986
O 1.053 1.894 -0.640
C 2.329 1.964 -1.231
H -1.446 -2.703 4.063
H 0.032 -1.723 0.229
H -1.549 -2.379 -0.129
H -2.565 -0.117 0.668
H -1.486 1.660 -0.463
H 0.983 -0.167 -0.658
H 0.302 0.631 -2.079
H 2.262 1.927 -2.323
H 2.774 2.907 -0.931
H 2.967 1.141 -0.892

18
C#CC/C=C\COC conformer 4, 0.023 eV
C 2.377 -0.065 -3.202
C 2.144 -0.249 -2.034
C 1.851 -0.447 -0.613
C 1.432 0.834 0.058
C 0.218 1.127 0.524
C -0.999 0.270 0.445
O -1.481 0.050 1.756
C -2.681 -0.688 1.737
H 2.584 0.093 -4.231
H 1.088 -1.215 -0.508
H 2.750 -0.827 -0.124
H 2.213 1.579 0.153
H 0.068 2.087 1.002
H -1.771 0.784 -0.144
H -0.800 -0.686 -0.048
H -2.533 -1.671 1.278
H -2.999 -0.818 2.767
H -3.461 -0.159 1.182

COC(=O)[C@@H]1CNCC[C@@H](NC(=O)CCc2nnno2)C1:

conformer	shape	energy above the lowest (eV)
1	C1-O2-C3-O4 -1°; O2-C3-C5-C6 -49°; C9-C10-N11-C12 -155°; C10-N11-C12-O13 -168°; N11-C12-C14-C15 -160°	0.000
2	C1-O2-C3-O4 -3°; O2-C3-C5-C6 -51°; C9-C10-N11-C12 -78°; C10-N11-C12-O13 1°; N11-C12-C14-C15 -169°	0.058
3	C1-O2-C3-O4 0°; O2-C3-C5-C6 -177°; C9-C10-N11-C12 -156°; C10-N11-C12-O13 -2°; N11-C12-C14-C15 165°	0.061
4	C1-O2-C3-O4 -4°; O2-C3-C5-C6 84°; C9-C10-N11-C12 -162°; C10-N11-C12-O13 -168°; N11-C12-C14-C15 -158°	0.111
5	C1-O2-C3-O4 -1°; O2-C3-C5-C6 58°; C9-C10-N11-C12 -160°; C10-N11-C12-O13 4°; N11-C12-C14-C15 -177°	0.112

COC(=O)[C@@H]1CNCC[C@H](NC(=O)CCc2nnno2)C1:

conformer	shape	energy above the lowest (eV)
1	C1-O2-C3-O4 1°; O2-C3-C5-C6 -32°; C9-C10-N11-C12 96°; C10-N11-C12-O13 -1°; N11-C12-C14-C15 -147°; hydrogen bond N11-H···O4 2.07 Å	0.000
2	C1-O2-C3-O4 -1°; O2-C3-C5-C6 168°; C9-C10-N11-C12 96°; C10-N11-C12-O13 -5°; N11-C12-C14-C15 -139°	0.069
3	C1-O2-C3-O4 0°; O2-C3-C5-C6 -72°; C9-C10-N11-C12 156°; C10-N11-C12-O13 -5°; N11-C12-C14-C15 170°	0.134
4	C1-O2-C3-O4 2°; O2-C3-C5-C6 -152°; C9-C10-N11-C12 126°; C10-N11-C12-O13 5°; N11-C12-C14-C15 96°	0.156
5	C1-O2-C3-O4 -1°; O2-C3-C5-C6 -68°; C9-C10-N11-C12 79°; C10-N11-C12-O13 1°; N11-C12-C14-C15 169°	0.167

C=CC[C@@](O)(OC)Oc1ccccc1:

conformer	shape	energy above the lowest (eV)
1	C1-C2-C3-C4 -103°; C2-C3-C4-O5 63°; C3-C4-O5-H20 -58°; C3-C4-O6-C7 -179°; C3-C4-O8-C9 -52°	0.000
2	C1-C2-C3-C4 119°; C2-C3-C4-O5 62°; C3-C4-O5-H20 -125°; C3-C4-O6-C7 -178°; C3-C4-O8-C9 -51°	0.020
3	C1-C2-C3-C4 106°; C2-C3-C4-O5 -59°; C3-C4-O5-H20 43°; C3-C4-O6-C7 178°; C3-C4-O8-C9 51°	0.047
4	C1-C2-C3-C4 121°; C2-C3-C4-O5 54°; C3-C4-O5-H20 166°; C3-C4-O6-C7 66°; C3-C4-O8-C9 161°	0.084
5	C1-C2-C3-C4 122°; C2-C3-C4-O5 -68°; C3-C4-O5-H20 164°; C3-C4-O6-C7 65°; C3-C4-O8-C9 162°	0.084

Sc1nc(C2CC2)co1:

conformer	shape	energy above the lowest (eV)
1	H10-S1-C2-N3 1°; N3-C4-C5-C6 38°	0.000
2	H10-S1-C2-N3 -179°; N3-C4-C5-C6 -145°	0.000
3	H10-S1-C2-N3 -179°; N3-C4-C5-C6 38°	0.018

16
Sc1nc(C2CC2)co1 conformer 1, 0.000 eV
S -1.728 0.892 3.508
C -0.850 0.876 2.004
N -0.344 -0.127 1.368
C 0.233 0.450 0.230
C 0.952 -0.347 -0.785
C 0.425 -1.705 -1.141
C 0.313 -0.584 -2.132
C 0.021 1.783 0.271
O -0.677 2.078 1.419
H -1.606 -0.430 3.661
H 2.027 -0.236 -0.781
H 1.144 -2.485 -1.334
H -0.473 -2.021 -0.632
H -0.663 -0.153 -2.292
H 0.958 -0.598 -2.997
H 0.268 2.608 -0.368

16
Sc1nc(C2CC2)co1 conformer 2, 0.000 eV
S 0.186 3.208 2.657
C 0.088 1.985 1.422
N 0.139 0.711 1.619
C 0.026 0.162 0.340
C 0.047 -1.295 0.147
C 0.699 -1.884 -1.078
C -0.791 -1.926 -0.935
C -0.088 1.171 -0.553
O -0.049 2.365 0.137
H 0.050 4.222 1.797
H 0.151 -1.842 1.071
H 1.250 -2.804 -0.958
H 1.121 -1.185 -1.784
H -1.256 -2.875 -0.718
H -1.378 -1.256 -1.546
H -0.195 1.241 -1.618

16
Sc1nc(C2CC2)co1 conformer 3, 0.018 eV
S -3.597 1.637 -0.093
C -2.119 0.768 -0.396
N -0.961 1.061 0.088
C -0.112 0.080 -0.437
C 1.335 0.049 -0.146
C 1.795 0.412 1.234
C 1.886 -1.012 0.774
C -0.846 -0.748 -1.213
O -2.152 -0.314 -1.202
H -4.342 0.824 -0.848
H 1.977 0.353 -0.961
H 2.707 0.979 1.324
H 1.023 0.665 1.944
H 1.180 -1.718 1.184
H 2.861 -1.415 0.546
H -0.634 -1.621 -1.798